## Bonds broken and formed (computed, gas phase, 298.15 K, bond dissociation enthalpies in kJ/mol, machine-learned potential, ±2 kJ/mol)

CC(=O)C(N)C(=O)NCN + F -> NF + CC(=O)CC(=O)NCN: ΔH 232.0 kJ/mol
  broken: N-C in CC(=O)C(N)C(=O)NCN 333.2, F-H in F 570.3
  formed: N-F in NF 291.8, C-H in CC(=O)CC(=O)NCN 379.7